## Bonds broken and formed, computed (gas phase, 298.15 K, bond dissociation enthalpies in kJ/mol, ±2 kJ/mol)

CS(=O)c1cccnc1F + Cl -> CS(=O)c1c(Cl)ccnc1F + [H][H]; broken C-H in CS(=O)c1cccnc1F 486, Cl-H in Cl 431; formed C-Cl in CS(=O)c1c(Cl)ccnc1F 390, H-H in [H][H] 435; ΔH 917 - 825 = 92 kJ/mol